# Geometry of CO[SiH2]Cc1ccc(Cl)cc1, C8H11ClOSi (calculated, isolated molecules, Å, at the energy minimum)

22
C8H11ClOSi
H 0.7311 -2.0817 1.8708
C 0.2835 0.6144 1.8596
H 2.4441 -0.7113 2.9161
O 2.3731 -0.7970 0.4160
C -0.1537 1.5443 -0.4385
H -0.5600 2.2409 -2.4355
H 1.6526 -2.4451 -0.6205
H 1.0972 -0.8706 -1.2253
C -1.6304 -0.1447 0.4008
H 2.7732 -1.3837 -1.4918
H -1.9389 -0.8189 1.1894
C 1.9421 -1.4068 -0.7921
C -0.5277 0.6887 0.5989
Cl -2.8275 0.7646 -3.2969
H 0.8413 1.5405 2.0070
C -0.8539 1.5741 -1.6383
C -2.3425 -0.1277 -0.7927
H 0.7027 2.1929 -0.3092
H -3.1969 -0.7720 -0.9380
H -0.3595 0.4804 2.7330
C -1.9453 0.7333 -1.8064
Si 1.4956 -0.8146 1.7934

Rotational constants (GHz): 1.773, 0.413, 0.384